Isomers (calculated, gas phase, 298.15 K)

**C13H19N6OP (±0.3 kcal/mol)**

isomer: ΔH relative to the lowest isomer listed (kcal/mol)
- C[P@]([C@H](NC(=O)c1ccnnc1)C(C)(C)C)n1cncn1: 0.0
- C[P@]([C@@H](NC(=O)c1ccnnc1)C(C)(C)C)n1cncn1: 5.3

**C6H8N2O3S (±0.5 kcal/mol)**

- CCc1nsc(OC(=O)OC)n1: 0.0
- CS(=O)(=O)Oc1ncccc1N: 5.9
- CC(=O)n1ccnc1S(C)(=O)=O: 17.2
- C[S@](=O)c1cc(CC(=O)O)[nH]n1: 21.4
- CC(=O)c1cc(S(C)(=O)=O)[nH]n1: 25.8
- CO[C@H](C)OC(=O)c1nncs1: 27.0
- COC(=O)c1cc([S@](C)=O)n[nH]1: 32.3
- CC(=O)Oc1cc([S@](C)=O)[nH]n1: 33.2
- CC(=O)Oc1cc([S@](C)=O)n[nH]1: 34.1
- COc1ccc(S(C)(=O)=O)nn1: 46.3
- COc1cc(S(C)(=O)=O)cnn1: 47.9
- CS(=O)(=O)c1cc([C@H]2CO2)[nH]n1: 56.3

**C11H8F5NO (±0.3 kcal/mol)**

- O=C(CC(F)F)/N=C/c1ccc(C(F)(F)F)cc1: 0.0
- O=C(CC(F)F)/N=C\c1ccc(C(F)(F)F)cc1: 3.2

**C7H6ClNO (±0.2 kcal/mol)**

- O/N=C/c1ccccc1Cl: 0.0
- O/N=C\c1ccccc1Cl: 2.5

**C11H14N2O3 (±0.7 kcal/mol)**

- CN(C)[C@H](NC(=O)c1ccccc1)C(=O)O: 0.0
- COC(=O)[C@H](CN)NC(=O)c1ccccc1: 0.4

**C6H9BO5 (±0.5 kcal/mol)**

- O=C(O)CCC(=O)/C=C\B(O)O: 0.0
- O=C(O)C/C=C\C(=O)CB(O)O: 0.6
- CC(=O)CC(=O)C(=O)CB(O)O: 8.2
- CC(=O)COC(=O)/C=C\B(O)O: 11.7
- C=C(CO/C=C\B(O)O)C(=O)O: 23.6
- CC#CCOC(=O)OCB(O)O: 40.4